**Calculated proton affinities of CC(C)c1cc(C(F)(F)F)no1 (isolated molecules, 298.15 K, from a machine-learned potential, ±0.02 eV)**

ion formed: atom; proton affinity (eV)
- CC(C)c1cc(C(F)(F)F)[nH+]o1: N; 8.699